Electron affinities of radicals, calculated (isolated molecules, 298.15 K, from a machine-learned potential, ±0.5 kcal/mol)

| radical | anion | electron affinity (kcal/mol) |
| --- | --- | --- |
| CCc1ccc([NH])nn1 | CCc1ccc([NH-])nn1 | 51.0 |
| CCc1ccc([N]C(C)=O)nn1 | CCc1ccc([N-]C(C)=O)nn1 | 72.4 |
| [CH2]C(=O)Nc1ccc(CC)nn1 | [CH2-]C(=O)Nc1ccc(CC)nn1 | 50.2 |